Distorted molecules, computed positions (Å) and forces (eV/Å, ±0.009). Atoms in the order of the SMILES, hydrogens last

## c1ccc(C[C@H]2C=C[C@H](c3cccs3)C=C2)cc1

Energy above the relaxed shape: 2.003 eV

{"atoms": ["C", "C", "C", "C", "C", "C", "C", "C", "C", "C", "C", "C", "C", "S", "C", "C", "C", "C", "H", "H", "H", "H", "H", "H", "H", "H", "H", "H", "H", "H", "H", "H", "H", "H"],
 "positions": [[-0.016, -3.295, 4.061], [-0.493, -1.997, 4.207], [-1.055, -1.334, 3.121], [-1.15, -1.955, 1.876], [-1.55, -1.491, 0.589], [-0.633, -0.771, -0.313], [-1.278, -0.179, -1.529], [-1.056, 1.06, -1.968], [-0.09, 2.015, -1.325], [0.94, 2.499, -2.312], [1.226, 3.788, -2.668], [2.283, 3.885, -3.617], [2.777, 2.66, -3.962], [1.967, 1.394, -3.141], [0.564, 1.416, -0.111], [0.334, 0.177, 0.326], [-0.669, -3.258, 1.742], [-0.106, -3.924, 2.824], [0.42, -3.812, 4.904], [-0.43, -1.501, 5.165], [-1.423, -0.323, 3.237], [-2.419, -1.877, 0.159], [-2.273, -0.348, 1.019], [-0.084, -1.673, -0.612], [-1.982, -0.809, -2.059], [-1.571, 1.419, -2.851], [-0.638, 2.914, -1.018], [0.695, 4.636, -2.262], [2.653, 4.814, -4.02], [3.571, 2.435, -4.654], [1.279, 2.046, 0.405], [0.86, -0.18, 1.203], [-0.741, -3.756, 0.783], [0.26, -4.935, 2.703]],
 "forces": [[0.014, -0.021, -0.025], [-0.051, -0.063, -0.112], [-0.185, 0.398, -0.303], [1.592, -2.57, 0.59], [-4.636, 8.236, 2.405], [1.711, -0.886, -1.272], [-0.225, -0.17, 0.247], [0.025, -0.029, 0.05], [-0.035, 0.008, 0.021], [0.01, 0.015, -0.012], [-0.003, -0.007, 0.006], [-0.01, -0.038, 0.005], [0.003, 0.026, 0.001], [0.009, -0.003, 0.001], [-0.053, -0.061, -0.028], [-0.196, -0.122, 0.263], [0.424, -0.606, 1.079], [0.026, -0.241, -0.008], [0.0, 0.005, -0.012], [-0.022, 0.016, -0.022], [-0.012, 0.026, -0.045], [-0.756, -1.579, -1.002], [1.336, -2.516, -0.99], [0.976, 0.246, -0.851], [-0.017, -0.006, -0.014], [0.026, -0.026, 0.007], [-0.005, -0.002, -0.003], [-0.001, 0.003, 0.003], [0.005, 0.002, -0.007], [-0.002, -0.001, -0.002], [0.009, -0.032, -0.008], [-0.002, 0.005, -0.005], [0.029, 0.004, 0.008], [0.014, -0.011, 0.037]]}

## CC(=O)N/C(C)=C\[N+](=O)[O-]

Energy above the relaxed shape: 0.289 eV

{"atoms": ["C", "C", "O", "N", "C", "C", "C", "N", "O", "O", "H", "H", "H", "H", "H", "H", "H", "H"],
 "positions": [[-1.728, -1.639, -1.519], [-1.493, -0.661, -0.397], [-2.363, -0.297, 0.359], [-0.17, -0.248, -0.313], [0.399, 0.584, 0.617], [-0.497, 1.098, 1.653], [1.714, 0.911, 0.581], [2.65, 0.453, -0.392], [3.803, 0.844, -0.274], [2.281, -0.305, -1.301], [-1.156, -1.381, -2.408], [-1.418, -2.631, -1.192], [-2.787, -1.659, -1.749], [0.486, -0.588, -1.007], [-1.249, 1.752, 1.31], [0.19, 1.779, 2.354], [-0.89, 0.367, 2.306], [2.165, 1.558, 1.309]],
 "forces": [[0.035, 0.005, -0.024], [0.0, -0.034, -0.052], [-0.078, -0.032, -0.019], [0.281, -0.147, -0.292], [-0.215, -0.69, -0.889], [3.08, 2.744, 2.753], [-0.089, 0.084, 0.157], [-0.004, 0.01, 0.011], [-0.029, -0.001, 0.008], [-0.006, -0.014, -0.013], [-0.013, -0.005, 0.02], [-0.001, 0.008, -0.006], [-0.011, -0.001, 0.01], [-0.043, -0.046, -0.044], [-0.924, 0.346, -0.609], [-1.389, -1.315, -1.333], [-0.58, -0.923, 0.301], [-0.017, 0.014, 0.022]]}